**Bond strengths, calculated (gas phase, 298.15 K, some bonds left out, from a machine-learned potential, ±0.5 kcal/mol)**

CCOC(=O)c1cc(N)cc2nnc(OC)nc12

| bond | radicals formed | bond dissociation enthalpy (kcal/mol) |
| --- | --- | --- |
| C-H | CCOC(=O)c1cc(N)[c]c2nnc(OC)nc12 + [H] (hydrogen atom) | 115.8 |
| C-H | CCOC(=O)c1[c]c(N)cc2nnc(OC)nc12 + [H] (hydrogen atom) | 114.4 |
| C-O | CCOC(=O)c1cc(N)cc2nn[c]nc12 + C[O] (methoxy radical) | 107.8 |
| C-N | CCOC(=O)c1c[c]cc2nnc(OC)nc12 + [NH2] (amino radical) | 105.8 |
| C-C | CCO[C]=O + COc1nnc2cc(N)c[c]c2n1 | 104.9 |
| C-H | [CH2]COC(=O)c1cc(N)cc2nnc(OC)nc12 + [H] (hydrogen atom) | 103.1 |
| C-O | CC[O] + COc1nnc2cc(N)cc([C]=O)c2n1 | 98.8 |
| C-H | [CH2]Oc1nnc2cc(N)cc(C(=O)OCC)c2n1 + [H] (hydrogen atom) | 98.6 |
| C-H | C[CH]OC(=O)c1cc(N)cc2nnc(OC)nc12 + [H] (hydrogen atom) | 97.6 |
| N-H | CCOC(=O)c1cc([NH])cc2nnc(OC)nc12 + [H] (hydrogen atom) | 92.3 |
| C-C | [CH3] (methyl radical) + [CH2]OC(=O)c1cc(N)cc2nnc(OC)nc12 | 90.4 |
| C-O | [CH2]C (ethyl radical) + COc1nnc2cc(N)cc(C([O])=O)c2n1 | 87.5 |
| C-O | CCOC(=O)c1cc(N)cc2nnc([O])nc12 + [CH3] (methyl radical) | 71.9 |

NCc1conn1

| bond | radicals formed | bond dissociation enthalpy (kcal/mol) |
| --- | --- | --- |
| C-C | [CH2]N + [c]1conn1 | 106.0 |
| N-H | [NH]Cc1conn1 + [H] (hydrogen atom) | 100.1 |
| C-H | N[CH]c1conn1 + [H] (hydrogen atom) | 83.3 |
| C-N | [NH2] (amino radical) + [CH2]c1conn1 | 75.5 |

N#Cc1cocn1

| bond | radicals formed | bond dissociation enthalpy (kcal/mol) |
| --- | --- | --- |
| C-C | [C]#N + [c]1cocn1 | 137.0 |
| C-H | N#Cc1[c]ocn1 + [H] (hydrogen atom) | 122.9 |
| C-H | N#Cc1co[c]n1 + [H] (hydrogen atom) | 120.3 |

Cc1cnccc1C(F)(F)F

| bond | radicals formed | bond dissociation enthalpy (kcal/mol) |
| --- | --- | --- |
| C-F | Cc1cnccc1[C](F)F + [F] (fluorine atom) | 119.0 |
| C-H | Cc1cnc[c]c1C(F)(F)F + [H] (hydrogen atom) | 114.3 |
| C-H | Cc1cn[c]cc1C(F)(F)F + [H] (hydrogen atom) | 108.2 |
| C-C | Cc1[c]ccnc1 + F[C](F)F | 108.1 |
| C-H | Cc1[c]nccc1C(F)(F)F + [H] (hydrogen atom) | 107.8 |
| C-C | [CH3] (methyl radical) + FC(F)(F)c1[c]cncc1 | 105.4 |
| C-H | [CH2]c1cnccc1C(F)(F)F + [H] (hydrogen atom) | 90.3 |

C(Cc1ccccc1)=NCCc1ccccc1

| bond | radicals formed | bond dissociation enthalpy (kcal/mol) |
| --- | --- | --- |
| C-H | [c]1ccc(CCN=CCc2ccccc2)cc1 + [H] (hydrogen atom) | 112.8 |
| C-H | [c]1ccc(CC=NCCc2ccccc2)cc1 + [H] (hydrogen atom) | 112.8 |
| C-H | [c]1ccccc1CC=NCCc1ccccc1 + [H] (hydrogen atom) | 112.5 |
| C-H | [c]1cccc(CC=NCCc2ccccc2)c1 + [H] (hydrogen atom) | 112.5 |
| C-H | [c]1cccc(CCN=CCc2ccccc2)c1 + [H] (hydrogen atom) | 112.5 |
| C-H | [c]1ccccc1CCN=CCc1ccccc1 + [H] (hydrogen atom) | 112.2 |
| C-C | [CH2]CN=CCc1ccccc1 + [c]1ccccc1 (phenyl radical) | 105.7 |
| C-H | [C](Cc1ccccc1)=NCCc1ccccc1 + [H] (hydrogen atom) | 97.7 |
| C-C | [CH2]C=NCCc1ccccc1 + [c]1ccccc1 (phenyl radical) | 93.4 |
| C-H | [CH](CN=CCc1ccccc1)c1ccccc1 + [H] (hydrogen atom) | 91.3 |
| C-H | [CH](Cc1ccccc1)N=CCc1ccccc1 + [H] (hydrogen atom) | 88.8 |
| C-H | [CH](C=NCCc1ccccc1)c1ccccc1 + [H] (hydrogen atom) | 81.8 |
| C-C | [CH]=NCCc1ccccc1 + [CH2]c1ccccc1 (benzyl radical) | 80.4 |
| C-N | [N]=CCc1ccccc1 + [CH2]Cc1ccccc1 | 78.6 |
| C-C | [CH2]N=CCc1ccccc1 + [CH2]c1ccccc1 (benzyl radical) | 68.9 |

CC(=O)Nc1cc(N)cc(C#N)n1

| bond | radicals formed | bond dissociation enthalpy (kcal/mol) |
| --- | --- | --- |
| C-C | CC(=O)Nc1cc(N)c[c]n1 + [C]#N | 127.5 |
| C-H | CC(=O)Nc1cc(N)[c]c(C#N)n1 + [H] (hydrogen atom) | 116.2 |
| C-H | CC(=O)Nc1[c]c(N)cc(C#N)n1 + [H] (hydrogen atom) | 114.8 |
| C-N | CC([NH])=O + N#Cc1cc(N)c[c]n1 | 112.7 |
| C-N | CC(=O)Nc1c[c]cc(C#N)n1 + [NH2] (amino radical) | 108.6 |
| N-H | CC(=O)[N]c1cc(N)cc(C#N)n1 + [H] (hydrogen atom) | 105.3 |
| N-H | CC(=O)Nc1cc([NH])cc(C#N)n1 + [H] (hydrogen atom) | 98.6 |
| C-H | [CH2]C(=O)Nc1cc(N)cc(C#N)n1 + [H] (hydrogen atom) | 98.0 |
| C-N | C[C]=O (acetyl radical) + N#Cc1cc(N)cc([NH])n1 | 90.0 |
| C-C | [CH3] (methyl radical) + N#Cc1cc(N)cc(N[C]=O)n1 | 89.3 |